Calculated positions (Å), relaxed positions (Å), forces (kcal/mol/Å, ±0.2) and work on the way back, half of force times distance (kcal/mol), a distorted molecule. Atoms in the order of the SMILES, hydrogens last

# NC[C@@H]1CC[C@@H](N)CC1

| atom | x (Å) | y (Å) | z (Å) | x0 (Å) | y0 (Å) | z0 (Å) | Fx (kcal/mol/Å) | Fy (kcal/mol/Å) | Fz (kcal/mol/Å) | work (kcal/mol) |
| --- | --- | --- | --- | --- | --- | --- | --- | --- | --- | --- |
| N1 | -2.478 | -1.995 | -1.342 | -2.454 | -2.065 | -1.379 | 44.4 | -9.1 | -59.6 | 2.0 |
| C2 | -1.000 | -1.940 | -1.275 | -1.010 | -1.929 | -1.235 | -31.3 | -21.0 | 26.1 | 0.6 |
| C3 | -0.535 | -0.949 | -0.271 | -0.509 | -0.921 | -0.202 | 61.7 | 39.4 | 29.5 | 2.4 |
| C4 | -0.897 | 0.526 | -0.584 | -0.937 | 0.507 | -0.527 | -82.7 | -47.2 | 73.8 | 4.2 |
| C5 | -0.365 | 1.462 | 0.477 | -0.395 | 1.503 | 0.493 | -34.3 | 23.3 | -5.0 | 1.0 |
| C6 | 1.078 | 1.386 | 0.621 | 1.121 | 1.427 | 0.594 | 70.5 | 60.6 | -29.2 | 3.2 |
| N7 | 1.610 | 2.394 | 1.662 | 1.585 | 2.337 | 1.637 | 26.6 | -208.8 | 22.3 | 5.3 |
| C8 | 1.483 | -0.012 | 0.910 | 1.548 | 0.008 | 0.934 | 105.5 | 59.2 | 118.8 | 5.4 |
| C9 | 1.078 | -0.909 | -0.045 | 1.011 | -0.993 | -0.083 | -100.2 | -145.3 | -48.8 | 10.4 |
| H10 | -2.938 | -1.214 | -1.757 | -2.866 | -1.195 | -1.689 | 1.3 | 9.0 | 1.3 | 0.2 |
| H11 | -2.870 | -2.266 | -0.515 | -2.876 | -2.282 | -0.486 | -28.3 | -13.0 | 55.4 | 1.0 |
| H12 | -0.622 | -2.977 | -1.020 | -0.607 | -2.914 | -0.989 | -7.5 | 26.9 | -11.4 | 0.6 |
| H13 | -0.652 | -1.607 | -2.209 | -0.601 | -1.663 | -2.213 | 12.7 | -2.3 | -34.2 | 0.5 |
| H14 | -0.900 | -1.216 | 0.712 | -0.939 | -1.192 | 0.772 | -12.3 | 0.8 | 7.8 | 0.5 |
| H15 | -2.059 | 0.567 | -0.546 | -2.026 | 0.579 | -0.566 | 41.0 | 5.1 | -6.2 | 0.8 |
| H16 | -0.605 | 0.784 | -1.528 | -0.565 | 0.764 | -1.525 | 21.7 | 17.2 | -58.0 | 0.2 |
| H17 | -0.733 | 2.461 | 0.251 | -0.698 | 2.520 | 0.229 | 6.9 | 7.5 | -4.4 | 0.4 |
| H18 | -0.746 | 1.300 | 1.467 | -0.810 | 1.291 | 1.481 | -15.9 | -14.8 | 12.0 | 0.7 |
| H19 | 1.568 | 1.647 | -0.413 | 1.536 | 1.676 | -0.395 | -17.5 | -8.3 | 33.6 | 0.5 |
| H20 | 2.615 | 2.302 | 1.661 | 2.595 | 2.316 | 1.698 | 1.2 | 3.5 | 2.1 | 0.1 |
| H21 | 1.378 | 3.220 | 1.422 | 1.327 | 3.290 | 1.411 | -45.8 | 167.6 | -50.1 | 7.3 |
| H22 | 2.685 | -0.020 | 0.985 | 2.638 | -0.049 | 0.986 | -54.3 | -0.3 | 0.1 | 1.3 |
| H23 | 1.141 | -0.275 | 1.958 | 1.168 | -0.229 | 1.932 | 5.3 | 4.4 | -24.2 | 0.5 |
| H24 | 1.429 | -0.798 | -0.999 | 1.449 | -0.786 | -1.065 | 32.5 | 21.5 | -56.8 | 2.3 |
| H25 | 1.346 | -1.989 | 0.164 | 1.317 | -2.005 | 0.187 | -1.4 | 24.2 | 5.2 | -0.1 |

Sum of the work: 50.9 kcal/mol. Energy above the relaxed shape: 49.1 kcal/mol